Vibrations of CO[C@]1(CN)NCC[C@@H]1C(=O)O, C7H14N2O3 (computed, gas phase, harmonic):

Harmonic vibrations (cm^-1): 51, 64, 80, 101, 119, 161, 199, 204, 248, 288, 299, 332, 374, 450, 480, 527, 604, 623, 646, 672, 724, 791, 811, 851, 864, 922, 935, 974, 1012, 1059, 1077, 1090, 1106, 1120, 1147, 1184, 1210, 1212, 1226, 1245, 1257, 1266, 1311, 1316, 1346, 1371, 1389, 1410, 1422, 1462, 1480, 1499, 1501, 1513, 1525, 1530, 1667, 1791, 3022, 3042, 3054, 3078, 3087, 3094, 3095, 3101, 3141, 3144, 3511, 3536, 3596, 3766
Zero-point energy: 589 kJ/mol
Entropy at 298.15 K (vibrations below 60 cm^-1 counted as 60): 463.9 J/(mol K)
Rotational constants (GHz): 1.087, 0.868, 0.768